Electron affinities of radicals (calculated, gas phase, 298.15 K, machine-learned potential, ±0.5 kcal/mol)

radical: anion, electron affinity (kcal/mol)
COC(=O)c1cccc(C(=O)[CH]F)c1: COC(=O)c1cccc(C(=O)[CH-]F)c1, 51.6
[CH2]C(=O)CC=NCBr: [CH2-]C(=O)CC=NCBr, 53.7
O=CC1=C[N]c2ccccc21: O=Cc1c[n-]c2ccccc12, 73.8